## Conformers (computed, isolated molecules, atoms numbered as in the SMILES, hydrogens last, machine-learned potential, ±0.4 kJ/mol)

### c1ccc(NC[C@H]2CC[C@@H]3CCO[C@H]3C2)cc1

| conformer | shape | ΔE (kJ/mol) |
| --- | --- | --- |
| 1 | C3-C4-N5-C6 -26°; C4-N5-C6-C7 -62°; N5-C6-C7-C8 176°; C6 on C7 equatorial; C11 on C10 equatorial; O13 on C14 equatorial | 0.0 |
| 2 | C3-C4-N5-C6 159°; C4-N5-C6-C7 -63°; N5-C6-C7-C8 174°; C6 on C7 equatorial; C11 on C10 equatorial; O13 on C14 equatorial | 0.1 |
| 3 | C3-C4-N5-C6 165°; C4-N5-C6-C7 90°; N5-C6-C7-C8 63°; C6 on C7 equatorial; C11 on C10 equatorial; O13 on C14 equatorial | 1.8 |
| 4 | C3-C4-N5-C6 18°; C4-N5-C6-C7 177°; N5-C6-C7-C8 63°; C6 on C7 equatorial; C11 on C10 equatorial; O13 on C14 equatorial | 2.2 |
| 5 | C3-C4-N5-C6 -166°; C4-N5-C6-C7 176°; N5-C6-C7-C8 169°; C6 on C7 equatorial; C11 on C10 equatorial; O13 on C14 equatorial | 3.2 |

### c1ccc(NC[C@H]2CC[C@@H]3CCO[C@@H]3C2)cc1

| conformer | shape | ΔE (kJ/mol) |
| --- | --- | --- |
| 1 | C3-C4-N5-C6 -161°; C4-N5-C6-C7 63°; N5-C6-C7-C8 62°; C6 on C7 equatorial; C11 on C10 equatorial; O13 on C14 axial | 0.0 |
| 2 | C3-C4-N5-C6 163°; C4-N5-C6-C7 -175°; N5-C6-C7-C8 175°; C6 on C7 equatorial; C11 on C10 equatorial; O13 on C14 axial | 0.5 |
| 3 | C3-C4-N5-C6 -22°; C4-N5-C6-C7 -65°; N5-C6-C7-C8 173°; C6 on C7 equatorial; C11 on C10 equatorial; O13 on C14 axial | 1.9 |
| 4 | C3-C4-N5-C6 157°; C4-N5-C6-C7 -63°; N5-C6-C7-C8 170° | 15.4 |
| 5 | C3-C4-N5-C6 -17°; C4-N5-C6-C7 -174°; N5-C6-C7-C8 61° | 16.0 |

### CNc1cnnn1[C@H](N)c1nnn[nH]1

| conformer | shape | ΔE (kJ/mol) |
| --- | --- | --- |
| 1 | C1-N2-C3-C4 1°; N6-N7-C8-N9 17°; N7-C8-N9-H21 80°; N7-C8-C10-N11 -50°; hydrogen bond N2-H···N11 2.15 Å | 0.0 |
| 2 | C1-N2-C3-C4 11°; N6-N7-C8-N9 -127°; N7-C8-N9-H21 -171°; N7-C8-C10-N11 -141° | 4.0 |
| 3 | C1-N2-C3-C4 -1°; N6-N7-C8-N9 -96°; N7-C8-N9-H21 64°; N7-C8-C10-N11 -17°; hydrogen bond N2-H···N11 2.22 Å | 4.2 |
| 4 | C1-N2-C3-C4 -19°; N6-N7-C8-N9 -168°; N7-C8-N9-H21 91°; N7-C8-C10-N11 141°; hydrogen bond N2-H···N9 2.17 Å; hydrogen bond N9-H···N11 2.27 Å | 5.3 |
| 5 | C1-N2-C3-C4 -8°; N6-N7-C8-N9 -117°; N7-C8-N9-H21 -62°; N7-C8-C10-N11 63°; hydrogen bond N2-H···N11 2.06 Å | 7.0 |

### CO[C@H](F)CO

| conformer | shape | ΔE (kJ/mol) |
| --- | --- | --- |
| 1 | C1-O2-C3-F4 -70°; O2-C3-C5-O6 -62°; C3-C5-O6-H13 58° | 0.0 |
| 2 | C1-O2-C3-F4 -64°; O2-C3-C5-O6 53°; C3-C5-O6-H13 -47° | 5.4 |
| 3 | C1-O2-C3-F4 -66°; O2-C3-C5-O6 -170°; C3-C5-O6-H13 -167° | 10.9 |
| 4 | C1-O2-C3-F4 -72°; O2-C3-C5-O6 -76°; C3-C5-O6-H13 168° | 11.3 |
| 5 | C1-O2-C3-F4 -71°; O2-C3-C5-O6 -71°; C3-C5-O6-H13 -78° | 12.7 |

13
CO[C@H](F)CO conformer 1, 0.0 kJ/mol
C -0.691 1.041 -1.515
O -0.109 -0.047 -0.810
C 0.298 0.276 0.461
F 1.403 1.112 0.411
C 0.695 -1.003 1.157
O -0.409 -1.872 1.267
H -1.087 0.639 -2.440
H -1.501 1.484 -0.932
H 0.057 1.801 -1.736
H -0.481 0.824 0.998
H 1.033 -0.776 2.165
H 1.520 -1.449 0.598
H -0.729 -2.030 0.376

13
CO[C@H](F)CO conformer 2, 5.4 kJ/mol
C -1.411 -1.072 -0.852
O -0.214 -0.323 -0.695
C 0.049 0.029 0.609
F -0.946 0.870 1.075
C 1.383 0.735 0.636
O 1.439 1.799 -0.281
H -1.448 -1.385 -1.890
H -1.396 -1.953 -0.206
H -2.282 -0.464 -0.618
H 0.037 -0.846 1.268
H 2.158 -0.012 0.438
H 1.543 1.150 1.628
H 1.088 1.472 -1.113

13
CO[C@H](F)CO conformer 3, 10.9 kJ/mol
C 2.110 0.404 -0.226
O 0.949 0.026 0.498
C -0.197 0.088 -0.251
F -0.471 1.404 -0.590
C -1.329 -0.454 0.581
O -2.448 -0.597 -0.271
H 2.959 0.197 0.416
H 2.195 -0.181 -1.144
H 2.086 1.464 -0.474
H -0.098 -0.447 -1.200
H -1.516 0.249 1.394
H -1.014 -1.412 0.999
H -3.225 -0.741 0.268

13
CO[C@H](F)CO conformer 4, 11.3 kJ/mol
C 1.770 0.674 0.854
O 0.367 0.486 0.730
C -0.011 0.065 -0.513
F 0.117 1.109 -1.425
C -1.460 -0.348 -0.490
O -1.518 -1.613 0.141
H 2.300 -0.248 0.606
H 1.959 0.932 1.890
H 2.113 1.479 0.207
H 0.632 -0.742 -0.878
H -1.817 -0.395 -1.520
H -2.021 0.412 0.056
H -2.432 -1.812 0.342

### C(=CCc1ccco1)=Cc1ccccc1

| conformer | shape | ΔE (kJ/mol) |
| --- | --- | --- |
| 1 | C1-C2-C3-C4 115°; C2-C3-C4-C5 115°; C1-C9-C10-C11 -174° | 0.0 |
| 2 | C1-C2-C3-C4 -114°; C2-C3-C4-C5 109°; C1-C9-C10-C11 -2° | 1.0 |
| 3 | C1-C2-C3-C4 -117°; C2-C3-C4-C5 110°; C1-C9-C10-C11 -180° | 1.0 |
| 4 | C1-C2-C3-C4 -122°; C2-C3-C4-C5 112°; C1-C9-C10-C11 175° | 2.5 |

### NC/N=C/C=C/c1ccccc1

| conformer | shape | ΔE (kJ/mol) |
| --- | --- | --- |
| 1 | H13-N1-C2-N3 -57°; N1-C2-N3-C4 -123°; N3-C4-C5-C6 180°; C5-C6-C7-C8 177° | 0.0 |
| 2 | H13-N1-C2-N3 -59°; N1-C2-N3-C4 -178°; N3-C4-C5-C6 179°; C5-C6-C7-C8 -7° | 6.0 |
| 3 | H13-N1-C2-N3 53°; N1-C2-N3-C4 121°; N3-C4-C5-C6 -180°; C5-C6-C7-C8 -177° | 10.4 |
| 4 | H13-N1-C2-N3 58°; N1-C2-N3-C4 125°; N3-C4-C5-C6 5°; C5-C6-C7-C8 11° | 11.3 |